Conformers (calculated, isolated molecules, atoms numbered as in the SMILES, hydrogens last, ±0.4 kJ/mol)

**CC(=O)CC(=O)/C=C/[C@@H](O)C(C)=O**

conformer: shape | energy above the lowest (kJ/mol)
1: C1-C2-C4-C5 78°; C2-C4-C5-O6 -99°; C4-C5-C7-C8 -3°; C7-C8-C9-O10 -9°; C8-C9-O10-H22 124°; hydrogen bond O10-H···O13 1.97 Å | 0.0
2: C1-C2-C4-C5 -89°; C2-C4-C5-O6 94°; C4-C5-C7-C8 -2°; C7-C8-C9-O10 125°; C8-C9-O10-H22 127°; hydrogen bond O10-H···O13 1.96 Å | 4.8
3: C1-C2-C4-C5 -78°; C2-C4-C5-O6 97°; C4-C5-C7-C8 9°; C7-C8-C9-O10 -4°; C8-C9-O10-H22 127°; hydrogen bond O10-H···O13 1.98 Å | 5.6
4: C1-C2-C4-C5 -75°; C2-C4-C5-O6 6°; C4-C5-C7-C8 180°; C7-C8-C9-O10 -7°; C8-C9-O10-H22 127°; hydrogen bond O10-H···O13 1.97 Å | 10.5
5: C1-C2-C4-C5 61°; C2-C4-C5-O6 -104°; C4-C5-C7-C8 -4°; C7-C8-C9-O10 125°; C8-C9-O10-H22 120°; hydrogen bond O10-H···O13 1.97 Å | 13.0

**CC(=O)CC(=O)/C=C\[C@@H](O)C(C)=O**

1: C1-C2-C4-C5 -89°; C2-C4-C5-O6 98°; C4-C5-C7-C8 -162°; C7-C8-C9-O10 139°; C8-C9-O10-H22 122°; hydrogen bond O10-H···O13 1.95 Å | 0.0
2: C1-C2-C4-C5 -171°; C2-C4-C5-O6 106°; C4-C5-C7-C8 -163°; C7-C8-C9-O10 141°; C8-C9-O10-H22 121°; hydrogen bond O10-H···O13 1.94 Å | 1.6
3: C1-C2-C4-C5 -175°; C2-C4-C5-O6 104°; C4-C5-C7-C8 -176°; C7-C8-C9-O10 147°; C8-C9-O10-H22 121°; hydrogen bond O10-H···O13 1.94 Å | 1.6
4: C1-C2-C4-C5 80°; C2-C4-C5-O6 -113°; C4-C5-C7-C8 -161°; C7-C8-C9-O10 139°; C8-C9-O10-H22 124°; hydrogen bond O10-H···O13 1.95 Å | 1.8
5: C1-C2-C4-C5 -75°; C2-C4-C5-O6 3°; C4-C5-C7-C8 -161°; C7-C8-C9-O10 140°; C8-C9-O10-H22 122°; hydrogen bond O10-H···O13 1.95 Å | 2.9

**CC(=O)CC(=O)/C=C/[C@@H](O)CCO**

1: C1-C2-C4-C5 73°; C2-C4-C5-O6 -6°; C4-C5-C7-C8 -172°; C7-C8-C9-O10 1°; C8-C9-O10-H22 85°; hydrogen bond O10-H···O13 1.95 Å | 0.0
2: C1-C2-C4-C5 79°; C2-C4-C5-O6 -101°; C4-C5-C7-C8 179°; C7-C8-C9-O10 2°; C8-C9-O10-H22 -161° | 4.6
3: C1-C2-C4-C5 -77°; C2-C4-C5-O6 92°; C4-C5-C7-C8 8°; C7-C8-C9-O10 -8°; C8-C9-O10-H22 -56° | 4.6
4: C1-C2-C4-C5 -48°; C2-C4-C5-O6 104°; C4-C5-C7-C8 3°; C7-C8-C9-O10 -135°; C8-C9-O10-H22 167°; hydrogen bond O10-H···O13 1.93 Å | 4.8
5: C1-C2-C4-C5 -75°; C2-C4-C5-O6 3°; C4-C5-C7-C8 -2°; C7-C8-C9-O10 124°; C8-C9-O10-H22 -67° | 6.8

**CC(=O)CC(=O)/C=C\[C@@H](O)CCO**

1: C1-C2-C4-C5 87°; C2-C4-C5-O6 -100°; C4-C5-C7-C8 161°; C7-C8-C9-O10 71°; C8-C9-O10-H22 -70°; hydrogen bond O10-H···O6 1.94 Å; hydrogen bond O13-H···O10 1.98 Å | 0.0
2: C1-C2-C4-C5 67°; C2-C4-C5-O6 9°; C4-C5-C7-C8 100°; C7-C8-C9-O10 -14°; C8-C9-O10-H22 102°; hydrogen bond O10-H···O13 1.90 Å; hydrogen bond O13-H···O6 1.96 Å | 3.2
3: C1-C2-C4-C5 74°; C2-C4-C5-O6 -4°; C4-C5-C7-C8 161°; C7-C8-C9-O10 71°; C8-C9-O10-H22 -70°; hydrogen bond O10-H···O6 1.96 Å; hydrogen bond O13-H···O10 1.99 Å | 4.1
4: C1-C2-C4-C5 -77°; C2-C4-C5-O6 38°; C4-C5-C7-C8 -161°; C7-C8-C9-O10 148°; C8-C9-O10-H22 81°; hydrogen bond O10-H···O13 1.98 Å | 11.8
5: C1-C2-C4-C5 100°; C2-C4-C5-O6 175°; C4-C5-C7-C8 97°; C7-C8-C9-O10 -14°; C8-C9-O10-H22 -73°; hydrogen bond O10-H···O3 1.89 Å; hydrogen bond O13-H···O6 2.03 Å | 13.7